Tautomers, computed (gas phase, 298.15 K, from a machine-learned potential, ±0.018 eV)

tautomer A	tautomer B	ΔH (A to B) (eV)	ΔG (A to B) (eV)
CC(=O)NCC(O)O	CC(O)=NCC(O)O	0.554	0.595
CC(=O)NCC(O)O	C=C(O)NCC(O)O	1.103	1.124
CCC1CC(S)C(=O)O1	CCC1CC(=S)C(O)O1	1.070	1.065
CCC1CC(S)C(=O)O1	CCC1CC(S)=C(O)O1	0.862	0.856
CCC1CC(S)C(=O)O1	CCC1C=C(S)C(O)O1	0.988	0.965
O=C(O)Cn1cccc1	OC(O)=Cn1cccc1	0.901	0.901
ON=Cc1cnsc1	O=NCc1cnsc1	0.801	0.762
CC(=O)C1CC1=O	C=C(O)C1CC1=O	0.607	0.627
CC(=O)C1CC1=O	CC(=O)C1C=C1O	0.949	0.943
CC(=O)C1CC1=O	CC(O)=C1CC1=O	0.664	0.663
CC(=O)C1CC1=O	C=C(O)C1C=C1O	1.497	1.514
NC(=O)CNCC(=O)O	NC(=O)CNC=C(O)O	0.993	0.974
NC(=O)CNCC(=O)O	NC(O)=CNC=C(O)O	2.013	1.998
NC(=O)CNCC(=O)O	NC(O)=CNCC(=O)O	1.080	1.085
NC(=O)CNCC(=O)O	N=C(O)CNCC(=O)O	0.544	0.549